**Electron affinities of radicals, calculated (isolated molecules, 298.15 K, machine-learned potential, ±0.5 kcal/mol)**

radical: anion; electron affinity (kcal/mol)
[CH2]C(=O)NC=CC(C)=O: [CH2-]C(=O)NC=CC(C)=O; 53.5
[CH2]C(=O)C=CNC(C)=O: [CH2-]C(=O)C=CNC(C)=O; 55.9
[CH2]C(=O)C=CC(C)=O: [CH2-]C(=O)C=CC(C)=O; 57.0
[CH2]C(=O)C=CC(F)(F)F: [CH2-]C(=O)C=CC(F)(F)F; 58.2
CC(=O)C=C[N]C(C)=O: CC(=O)C=C[N-]C(C)=O; 72.1